# Effects of one substituent (computed, gas phase, 298.15 K, ±2 kJ/mol)

## Bond dissociation enthalpy

| substituent | molecule | product | bond dissociation enthalpy (kJ/mol) |
| --- | --- | --- | --- |
| H | COC(O)CN(C)C | [CH2]OC(O)CN(C)C + [H] | 405.5 |
| carboxy | COC(O)(CN(C)C)C(=O)O | [CH2]OC(O)(CN(C)C)C(=O)O + [H] | 411.3 |
| aminomethyl | COC(O)(CN)CN(C)C | [CH2]OC(O)(CN)CN(C)C + [H] | 398.5 |
| propynyl | CC#CC(O)(CN(C)C)OC | [CH2]OC(O)(C#CC)CN(C)C + [H] | 408.6 |
| 2-oxopropyl | COC(O)(CC(C)=O)CN(C)C | [CH2]OC(O)(CC(C)=O)CN(C)C + [H] | 404.5 |
| acetyl | COC(O)(CN(C)C)C(C)=O | [CH2]OC(O)(CN(C)C)C(C)=O + [H] | 405.5 |

## Deprotonation enthalpy

| substituent | molecule | product | deprotonation enthalpy (kJ/mol) |
| --- | --- | --- | --- |
| benzyl | [N-]=[N+]=NCC(=O)CCc1ccccc1 | [N-]=[N+]=NCC(=O)[CH-]Cc1ccccc1 | 1468.1 |
| phenyl | [N-]=[N+]=NCC(=O)Cc1ccccc1 | [N-]=[N+]=NCC(=O)[CH-]c1ccccc1 | 1429.4 |
| formyl | [N-]=[N+]=NCC(=O)CC=O | [N-]=[N+]=NCC(=O)[CH-]C=O | 1370.2 |
| cyclopropyl | [N-]=[N+]=NCC(=O)CC1CC1 | [N-]=[N+]=NCC(=O)[CH-]C1CC1 | 1478.3 |
| mercapto | [N-]=[N+]=NCC(=O)CS | [N-]=[N+]=NCC(=O)[CH-]S | 1446.5 |
| ethyl | CCCC(=O)CN=[N+]=[N-] | CC[CH-]C(=O)CN=[N+]=[N-] | 1485.9 |
| H | CC(=O)CN=[N+]=[N-] | [CH2-]C(=O)CN=[N+]=[N-] | 1493.0 |
| fluoro | [N-]=[N+]=NCC(=O)CF | [N-]=[N+]=NCC(=O)[CH-]F | 1475.3 |